## Calculated bonds broken and formed (gas phase, 298.15 K, bond dissociation enthalpies in kJ/mol, ±2 kJ/mol)

CCC(C)(O)C#N + ClCl → CCl + CCC(O)(Cl)C#N
Broken: C-C in CCC(C)(O)C#N 328, Cl-Cl in ClCl 242
Formed: C-Cl in CCl 350, C-Cl in CCC(O)(Cl)C#N 294
ΔH = 570 - 644 = -74 kJ/mol

CCCC(O)(C#N)CC + CCl → CCC(O)(C#N)CC + CCCl
Broken: C-C in CCCC(O)(C#N)CC 378, C-Cl in CCl 350
Formed: C-C in CCC(O)(C#N)CC 384, C-Cl in CCCl 354
ΔH = 728 - 738 = -10 kJ/mol

COCC(O)C#N + N → COCC(N)C#N + O
Broken: C-O in COCC(O)C#N 362, N-H in N 449
Formed: C-N in COCC(N)C#N 332, O-H in O 496
ΔH = 811 - 828 = -17 kJ/mol

CP(C)C(C)(O)C#N + C → CO + CC(C#N)P(C)C
Broken: O-C in CP(C)C(C)(O)C#N 336, C-H in C 438
Formed: O-C in CO 384, C-H in CC(C#N)P(C)C 370
ΔH = 774 - 754 = 20 kJ/mol

CSCC(O)C#N + ClCl → CSCC(O)(Cl)C#N + Cl
Broken: C-H in CSCC(O)C#N 356, Cl-Cl in ClCl 242
Formed: C-Cl in CSCC(O)(Cl)C#N 284, H-Cl in Cl 431
ΔH = 598 - 715 = -117 kJ/mol